Cube of single atoms of C, H and S, C6H6S7, computed

Start (Å):
S (-0.09, 0.11, 0.10); H (1.49, 0.07, 0.02); C (3.01, -0.07, 0.16); S (3.18, 1.35, -0.00); H (3.14, 2.81, -0.00); C (2.12, 3.32, -0.04); S (0.46, 3.15, 0.06); H (0.07, 2.25, -0.01); C (0.06, 0.07, 2.26); S (2.15, 0.08, 3.14); H (3.30, 0.47, 3.10); C (3.13, 1.99, 3.26); S (2.77, 3.26, 3.02); H (1.35, 3.13, 3.22); C (-0.01, 2.99, 3.17); S (-0.02, 1.51, 3.27); H (3.10, -0.03, 1.51); C (2.94, 3.24, 1.58); S (0.10, 3.21, 1.63)

Relaxed: C3H3S4, C2H2S2 and CHS
Energy released: 40.0 eV, ±2%

Relaxed positions (Å):
S -0.17 0.98 0.06
H 0.80 0.32 -0.62
C 1.93 0.12 1.62
S 2.81 -0.43 0.33
H 2.99 2.62 -0.63
C 2.55 3.39 -0.00
S 1.48 4.61 -0.69
H 0.34 3.92 -0.55
C 0.66 0.74 1.53
S 4.44 0.29 4.51
H 4.92 -0.26 2.19
C 5.24 -0.05 3.21
S 3.10 3.48 2.81
H -1.50 2.63 3.94
C -1.06 2.48 2.96
S -0.04 1.08 3.08
H 2.34 0.04 2.62
C 2.81 3.43 1.29
S -1.37 3.49 1.74

Heated to 2200 K, 1.5 ps at each temperature: C4H4S5 and C2H2S2

---

Fish of single atoms of C, Cl and Mg, C5Cl4Mg5

Start (Å):
C 6.40 0.02 -0.00
Mg 2.34 2.03 -0.01
C 0.29 2.98 0.03
Cl -1.36 1.93 0.03
Mg -3.08 0.54 -0.08
C -4.81 -1.05 0.04
Cl -6.36 -2.16 -0.08
Mg -6.27 0.07 -0.02
C -6.42 2.18 -0.01
Cl -4.79 1.04 0.01
Mg -1.44 -1.99 -0.05
C 0.38 -2.97 -0.04
Cl 2.37 -2.10 -0.03
Mg 4.38 -1.04 -0.03

Relaxed: C5Cl4Mg5
Energy released: 550 kcal/mol, ±2%

---

Spiral of single atoms of H, H28

Start (Å):
H -0.95 -0.00 0.03
H -0.66 -0.96 0.00
H 0.09 -1.48 -0.01
H 1.06 -1.28 0.01
H 1.70 -0.66 -0.10
H 2.01 0.42 0.07
H 1.66 1.36 0.03
H 0.92 2.08 -0.00
H 0.12 2.40 -0.03
H -0.99 2.38 -0.02
H -1.91 1.92 0.12
H -2.54 1.21 0.04
H -2.74 0.16 -0.00
H -2.90 -0.91 0.06
H -2.60 -1.74 0.09
H -2.03 -2.56 0.04
H -1.22 -3.14 0.06
H -0.12 -3.21 -0.01
H 0.86 -3.34 0.07
H 1.81 -3.04 -0.06
H 2.68 -2.52 0.07
H 3.33 -1.78 -0.05
H 3.60 -0.97 0.01
H 3.98 0.11 -0.10
H 3.83 1.12 0.00
H 3.45 2.20 0.02
H 2.88 2.97 0.05
H 2.06 3.52 -0.02

Relaxed: 13 H2 (hydrogen) and 2 H
Energy released: 14.3 eV, ±2%

---

Tree of single atoms of F and Li, Li8F4

Start (Å):
Li (-0.16, -0.06, 0.04); Li (0.04, 1.70, -0.03); Li (-0.08, 3.31, -0.05); Li (0.03, 4.99, 0.02); Li (0.04, 6.79, 0.04); Li (-0.05, 8.46, 0.04); F (-3.64, 3.67, 0.02); F (-1.81, 3.10, 0.06); F (1.91, 3.02, -0.07); F (3.50, 3.69, -0.04); Li (-2.45, 6.64, 0.00); Li (2.46, 6.73, -0.07)

Relaxed: Li8F4
Energy released: 24.6 eV, ±2%

Relaxed positions (Å):
Li -0.30 -1.09 0.06
Li 0.76 1.33 0.08
Li -1.51 2.17 -0.18
Li 0.28 4.72 0.03
Li -0.05 7.17 0.05
Li 1.26 10.01 -0.00
F -1.21 5.83 -0.01
F -0.85 0.52 -0.08
F 0.12 2.97 -0.01
F 1.43 6.08 0.10
Li -2.65 4.95 -0.15
Li 2.50 7.41 0.08

Heated to 2200 K, 1.5 ps at each temperature: Li6F4 and Li2